Calculated conformers (isolated molecules, atoms numbered as in the SMILES, hydrogens last, from a machine-learned potential, ±0.004 eV)

**O=C[C@H](O)[C@H](O)OC(F)(F)F**

conformer: shape | energy above the lowest (eV)
1: O1-C2-C3-O4 -2°; C2-C3-O4-H14 -5°; C2-C3-C5-O6 168°; C3-C5-O6-H16 -42°; C3-C5-O7-C8 -148°; hydrogen bond O4-H···O1 2.05 Å; hydrogen bond O6-H···O4 2.14 Å | 0.000
2: O1-C2-C3-O4 -2°; C2-C3-O4-H14 -5°; C2-C3-C5-O6 49°; C3-C5-O6-H16 165°; C3-C5-O7-C8 -151°; hydrogen bond O4-H···O1 2.04 Å | 0.043
3: O1-C2-C3-O4 -6°; C2-C3-O4-H14 9°; C2-C3-C5-O6 62°; C3-C5-O6-H16 49°; C3-C5-O7-C8 -147°; hydrogen bond O4-H···O1 2.00 Å | 0.086
4: O1-C2-C3-O4 16°; C2-C3-O4-H14 -19°; C2-C3-C5-O6 62°; C3-C5-O6-H16 -49°; C3-C5-O7-C8 -148°; hydrogen bond O4-H···O1 2.10 Å | 0.133

**O=C[C@H](O)[C@@H](O)OC(F)(F)F**

1: O1-C2-C3-O4 -3°; C2-C3-O4-H14 -2°; C2-C3-C5-O6 -68°; C3-C5-O6-H16 -174°; C3-C5-O7-C8 150°; hydrogen bond O4-H···O1 2.03 Å | 0.000
2: O1-C2-C3-O4 -5°; C2-C3-O4-H14 7°; C2-C3-C5-O6 74°; C3-C5-O6-H16 43°; C3-C5-O7-C8 152°; hydrogen bond O4-H···O1 2.02 Å; hydrogen bond O6-H···O4 2.16 Å | 0.006
3: O1-C2-C3-O4 165°; C2-C3-O4-H14 -76°; C2-C3-C5-O6 -58°; C3-C5-O6-H16 44°; C3-C5-O7-C8 150°; hydrogen bond O6-H···O1 1.94 Å | 0.027
4: O1-C2-C3-O4 1°; C2-C3-O4-H14 -2°; C2-C3-C5-O6 172°; C3-C5-O6-H16 -41°; C3-C5-O7-C8 145°; hydrogen bond O4-H···O1 2.03 Å; hydrogen bond O6-H···O4 2.17 Å | 0.071

**O=C[C@H](O)[C@H](O)c1ccc(C(F)(F)F)cc1**

1: O1-C2-C3-O4 -5°; C2-C3-O4-H19 9°; C2-C3-C5-O6 61°; C3-C5-O6-H21 51°; C3-C5-C7-C8 -70°; hydrogen bond O4-H···O1 2.01 Å | 0.000
2: O1-C2-C3-O4 0°; C2-C3-O4-H19 1°; C2-C3-C5-O6 -57°; C3-C5-O6-H21 -175°; C3-C5-C7-C8 -93°; hydrogen bond O4-H···O1 2.01 Å | 0.083
3: O1-C2-C3-O4 0°; C2-C3-O4-H19 2°; C2-C3-C5-O6 -57°; C3-C5-O6-H21 -174°; C3-C5-C7-C8 85°; hydrogen bond O4-H···O1 2.01 Å | 0.083
4: O1-C2-C3-O4 1°; C2-C3-O4-H19 -4°; C2-C3-C5-O6 175°; C3-C5-O6-H21 -42°; C3-C5-C7-C8 81°; hydrogen bond O4-H···O1 2.04 Å; hydrogen bond O6-H···O4 2.17 Å | 0.100
5: O1-C2-C3-O4 0°; C2-C3-O4-H19 -6°; C2-C3-C5-O6 49°; C3-C5-O6-H21 159°; C3-C5-C7-C8 100°; hydrogen bond O4-H···O1 2.04 Å | 0.129

**O=C[C@H](O)[C@@H](O)c1ccc(Cl)cc1**

1: O1-C2-C3-O4 5°; C2-C3-O4-H16 -6°; C2-C3-C5-O6 175°; C3-C5-O6-H18 -47°; C3-C5-C7-C8 99°; hydrogen bond O4-H···O1 2.03 Å; hydrogen bond O6-H···O4 2.20 Å | 0.000
2: O1-C2-C3-O4 -1°; C2-C3-O4-H16 0°; C2-C3-C5-O6 -68°; C3-C5-O6-H18 -179°; C3-C5-C7-C8 83°; hydrogen bond O4-H···O1 2.03 Å | 0.045
3: O1-C2-C3-O4 -5°; C2-C3-O4-H16 7°; C2-C3-C5-O6 61°; C3-C5-O6-H18 60°; C3-C5-C7-C8 -3°; hydrogen bond O4-H···O1 2.02 Å | 0.053
4: O1-C2-C3-O4 -5°; C2-C3-O4-H16 7°; C2-C3-C5-O6 66°; C3-C5-O6-H18 51°; C3-C5-C7-C8 125°; hydrogen bond O4-H···O1 2.01 Å | 0.065

**O=C[C@H](O)[C@H](O)c1ccccc1**

1: O1-C2-C3-O4 -5°; C2-C3-O4-H15 9°; C2-C3-C5-O6 62°; C3-C5-O6-H17 50°; C3-C5-C7-C8 -71°; hydrogen bond O4-H···O1 2.01 Å; hydrogen bond O6-H···O4 2.28 Å | 0.000
2: O1-C2-C3-O4 1°; C2-C3-O4-H15 1°; C2-C3-C5-O6 -57°; C3-C5-O6-H17 -168°; C3-C5-C7-C8 80°; hydrogen bond O4-H···O1 2.01 Å | 0.088
3: O1-C2-C3-O4 163°; C2-C3-O4-H15 -178°; C2-C3-C5-O6 -66°; C3-C5-O6-H17 53°; C3-C5-C7-C8 -91°; hydrogen bond O6-H···O1 1.99 Å | 0.101
4: O1-C2-C3-O4 -1°; C2-C3-O4-H15 -6°; C2-C3-C5-O6 49°; C3-C5-O6-H17 165°; C3-C5-C7-C8 -78°; hydrogen bond O4-H···O1 2.04 Å | 0.122